## Bond lengths and angles, calculated (gas phase, atoms numbered as in the SMILES, hydrogens last)

### CCOc1ccc(Sc2ccc(O)c([N+](=O)[O-])c2)nc1

bond: length (Å)
C1-C2: 1.507
C2-O3: 1.424
O3-C4: 1.356
C4:C5: 1.399
C5:C6: 1.376
C6:C7: 1.403
C7-S8: 1.776
S8-C9: 1.761
C9:C10: 1.404
C10:C11: 1.376
C11:C12: 1.402
C12-O13: 1.335
C12:C14: 1.402
C14-N15: 1.449
N15=O16: 1.241
N15-O17: 1.215
C14:C18: 1.398
C7:N19: 1.318
N19:C20: 1.345
C20:C4: 1.388
C18:C9: 1.379

angle: value (degrees)
C1-C2-O3: 107.3
C2-O3-C4: 117.0
O3-C4-C5: 116.5
O3-C4-C20: 125.3
C5-C4-C20: 118.2
C4-C5-C6: 119.1
C5-C6-C7: 118.4
C6-C7-S8: 116.7
C6-C7-N19: 123.2
S8-C7-N19: 120.2
C7-S8-C9: 101.8
S8-C9-C10: 121.2
S8-C9-C18: 119.4
C10-C9-C18: 119.3

### NCc1nc(C=O)co1

bond: length (Å)
N1-C2: 1.447
C2-C3: 1.497
C3:N4: 1.289
N4:C5: 1.395
C5-C6: 1.465
C6=O7: 1.211
C5:C8: 1.354
C8:O9: 1.358
O9:C3: 1.363

angle: value (degrees)
N1-C2-C3: 114.6
C2-C3-N4: 128.6
C2-C3-O9: 117.3
N4-C3-O9: 114.1
C3-N4-C5: 104.4
N4-C5-C6: 122.2
N4-C5-C8: 109.0
C6-C5-C8: 128.8
C5-C6-O7: 123.4
C5-C8-O9: 107.9
C8-O9-C3: 104.7